# Computed reaction thermochemistry (isolated molecules, 298.15 K, from a machine-learned potential, ±0.7 kcal/mol)

reaction: type | heat of reaction (kcal/mol) | ΔG (kcal/mol)
COC(=O)CNC(=O)C(N)c1ccccc1 + chlorine (ClCl) ⇌ COC(=O)CNC(=O)C(N)c1cccc(Cl)c1 + hydrogen chloride (Cl): chlorination of the aromatic ring | -29.4 | -28.6
COC(=O)CNC(=O)C(N)c1ccccc1 + chlorine (ClCl) ⇌ COC(=O)C(Cl)NC(=O)C(N)c1ccccc1 + hydrogen chloride (Cl): chlorination of a saturated carbon | -27.0 | -26.1
COC(N)C(=O)NCBr + methane (C) ⇌ COC(C)N + O=CNCBr: exchange of groups with methane | 9.3 | 7.0
COC(N)C(=O)NCBr + ammonia (N) ⇌ COC(N)C(=O)NCN + hydrogen bromide (Br): exchange of bromine for amino | 1.7 | 2.2
COC(N)C(=O)NCC(C)(C)C + chlorine (ClCl) ⇌ COC(N)C(=O)NCC(C)(C)CCl + hydrogen chloride (Cl): chlorination of a saturated carbon | -29.4 | -28.5
COC(N)C(=O)NCC(C)(C)C + methane (C) ⇌ neopentane (CC(C)(C)C) + CNC(=O)C(N)OC: exchange of groups with methane | 5.1 | 3.4
COC(N)C(=O)NCC(C)=O + hydrogen cyanide (C#N) ⇌ COC(N)C(=O)NCC(C)(O)C#N: addition of hydrogen cyanide to the carbonyl group | -13.5 | -0.3
COC(N)C(=O)NCC(C)=O + methane (C) ⇌ acetaldehyde (CC=O) + CCNC(=O)C(N)OC: exchange of groups with methane | 8.5 | 6.4
COC(N)C(=O)NCC1CC1 + methane (C) ⇌ CC(=O)NCC1CC1 + COCN: exchange of groups with methane | 5.5 | 2.5
COC(N)C(=O)NCC1CC1 + chlorine (ClCl) ⇌ COC(N)C(=O)NC(Cl)C1CC1 + hydrogen chloride (Cl): chlorination of a saturated carbon | -31.4 | -30.8
COC(N)C(=O)NCCl + water (O) ⇌ COC(N)C(=O)NCO + hydrogen chloride (Cl): exchange of chlorine for hydroxyl | 1.2 | 2.1
COC(N)C(=O)NCCl + chlorine (ClCl) ⇌ NC(OCCl)C(=O)NCCl + hydrogen chloride (Cl): chlorination of a saturated carbon | -32.5 | -31.4
COC(N)C(=O)NCF + methane (C) ⇌ COC(C)N + O=CNCF: exchange of groups with methane | 8.0 | 6.0
COC(N)C(=O)NCF + methane (C) ⇌ CC(=O)NCF + COCN: exchange of groups with methane | 5.1 | 2.3
COC(N)C(=O)NCNC(C)=O + methane (C) ⇌ CC(=O)NCNC=O + COC(C)N: exchange of groups with methane | 7.8 | 4.8
COC(N)C(=O)NCNC(C)=O + water (O) ⇌ acetic acid (CC(=O)O) + COC(N)C(=O)NCN: hydrolysis of the C(=O)-N bond | 6.2 | 4.1
COC(N)C(=O)NCS + methane (C) ⇌ CC(=O)NCS + COCN: exchange of groups with methane | 5.1 | 2.4
COC(N)C(=O)NCS + chlorine (ClCl) ⇌ COC(N)(Cl)C(=O)NCS + hydrogen chloride (Cl): chlorination of a saturated carbon | -33.9 | -32.6
COC(N)C(=O)NCS(C)(=O)=O + chlorine (ClCl) ⇌ COC(N)(Cl)C(=O)NCS(C)(=O)=O + hydrogen chloride (Cl): chlorination of a saturated carbon | -30.4 | -29.0
COC(N)C(=O)NCS(C)(=O)=O + methane (C) ⇌ CC(=O)NCS(C)(=O)=O + COCN: exchange of groups with methane | 4.8 | 1.7
COC(N)C(=O)NCSC + water (O) ⇌ COC(N)C(=O)O + CSCN: hydrolysis of the C(=O)-N bond | 9.5 | 7.5
COC(N)C(=O)NCSC + hydrogen peroxide (OO) ⇌ COC(N)C(=O)NCS(C)=O + water (O): oxidation of the sulfur atom with hydrogen peroxide | -52.2 | -50.8
COC(N)C(=O)NCc1ccncc1 + chlorine (ClCl) ⇌ COC(N)C(=O)NC(Cl)c1ccncc1 + hydrogen chloride (Cl): chlorination of a saturated carbon | -28.7 | -28.8
COC(N)C(=O)NCc1ccncc1 + nitric acid (O[N+](=O)[O-]) ⇌ COC(N)C(=O)NCc1ccncc1[N+](=O)[O-] + water (O): nitration of the aromatic ring with nitric acid | -27.4 | -26.1